Reaction enthalpies from bond strengths, calculated (gas phase, 298.15 K, bond dissociation enthalpies in kJ/mol, machine-learned potential, ±3 kJ/mol)

COC(=O)C(O)C(=O)OCc1ccccc1 + BrBr → COC(=O)C(O)C(=O)OCBr + Brc1ccccc1; broken C-C in COC(=O)C(O)C(=O)OCc1ccccc1 432.6, Br-Br in BrBr 192.5; formed C-Br in COC(=O)C(O)C(=O)OCBr 282.9, C-Br in Brc1ccccc1 343.3; ΔH 625.1 - 626.2 = -1.1 kJ/mol